**Isomers (computed, gas phase, 298.15 K)**

**C10H16SSi (±0.5 kcal/mol)**

isomer: relative enthalpy (kcal/mol)
C/C(=C\[Si](C)(C)C)c1cccs1: 16.4
CSc1ccccc1[Si](C)(C)C: 4.1
CSc1ccc([Si](C)(C)C)cc1: 3.5
C[Si](C)(C)[C@H]1C[C@H]1c1cccs1: 25.2
C[Si](C)(C)[C@H](S)c1ccccc1: 0.8
Cc1ccc([Si](C)(C)C)c(S)c1: 0.0
C[Si](C)(C)CSc1ccccc1: 3.1
C/C(=C\c1cccs1)[Si](C)(C)C: 17.1

**C6H7BrO (±0.4 kcal/mol)**

O=C/C=C(\Br)C1CC1: 16.7
O[C@@H]1C=C[C@@H](Br)C=C1: 0.0
CC(=O)CC1=C[C@H]1Br: 31.6

**C15H23NO2 (±0.3 kcal/mol)**

CNC[C@H](C)c1ccc(O[C@@H]2CCCOC2)cc1: 0.8
CNC[C@H](C)c1ccc(O[C@H]2CCCOC2)cc1: 0.0

**C10H15NO (±0.2 kcal/mol)**

NC(=O)[C@H]1C=CCC[C@@H]1C1CC1: 0.0
NC(=O)[C@H]1C=CCC[C@H]1C1CC1: 0.9

**C5H5F2NO (±0.19 kcal/mol)**

N#C/C=C(/O)CC(F)F: 1.7
N#C/C=C(\O)CC(F)F: 0.0

**C3H6BrNS (±0.3 kcal/mol)**

SC/N=C/CBr: 11.5
SC/C=N/CBr: 11.0
NCC(=S)CBr: 10.7
NCCC(=S)Br: 9.1
CS[C@H]1N[C@@H]1Br: 25.7
Br[C@H]1CNCS1: 0.0

**C11H9ClF3N (±0.3 kcal/mol)**

FC(F)(F)c1ccc(/C=C\C=N\CCl)cc1: 0.0
FC(F)(F)c1ccc(/C=C\C=N/CCl)cc1: 6.2
FC(F)(F)c1ccc(/C=C/C=N/CCl)cc1: 0.3
FC(F)(F)c1ccc(/C=C/C=N\CCl)cc1: 3.0

**C12H16N4O5S2 (±1 kcal/mol)**

COc1nnc(S(=O)(=O)N(C)c2ccc(SCO)c(OC)c2)[nH]1: 50.1
C=C(c1cnc(S(N)(=O)=O)cc1NC(=O)N1CCC1)S(C)(=O)=O: 31.8
CC(C)(C)COC(=O)[C@H]1[C@H]([N+](=O)[O-])[C@@]1(/C=N\O)Sc1ncsn1: 115.1
C[C@H]1N[C@]2(C)CS[C@@H]([C@@H](Cc3ncns3)[N+](=O)[O-])O[C@]12C(=O)O: 72.3
C[C@H](/N=C/[C@]1(S(N)(=O)=O)CCC[C@@H]1C(=O)O)C(=O)c1ncsn1: 0.0